Conformers (computed, isolated molecules, atoms numbered as in the SMILES, hydrogens last, ±0.4 kJ/mol)

**C=Cc1ccc(S)c(C=C)c1**

conformer	shape	energy above the lowest (kJ/mol)
1	C1-C2-C3-C4 -5°; C5-C6-S7-H17 -142°; C6-C8-C9-C10 -145°	0.0
2	C1-C2-C3-C4 -170°; C5-C6-S7-H17 11°; C6-C8-C9-C10 -147°	0.1
3	C1-C2-C3-C4 -168°; C5-C6-S7-H17 141°; C6-C8-C9-C10 144°	0.2

**C=Cc1ccc(S)c(Cc2ccccc2)c1**

conformer	shape	energy above the lowest (kJ/mol)
1	C1-C2-C3-C4 173°; C5-C6-S7-H22 -143°; C6-C8-C9-C10 -73°; C8-C9-C10-C11 146°	0.0
2	C1-C2-C3-C4 0°; C5-C6-S7-H22 142°; C6-C8-C9-C10 73°; C8-C9-C10-C11 34°	0.1

**CC(=O)Nc1cc(CN)ccc1C=O**

conformer	shape	energy above the lowest (kJ/mol)
1	C1-C2-N4-C5 177°; C2-N4-C5-C6 1°; C6-C7-C8-N9 -149°; C7-C8-N9-H22 -174°; C11-C12-C13-O14 -180°; hydrogen bond N4-H···O14 1.86 Å	0.0
2	C1-C2-N4-C5 178°; C2-N4-C5-C6 3°; C6-C7-C8-N9 -83°; C7-C8-N9-H22 60°; C11-C12-C13-O14 179°; hydrogen bond N4-H···O14 1.86 Å	1.2
3	C1-C2-N4-C5 176°; C2-N4-C5-C6 8°; C6-C7-C8-N9 -10°; C7-C8-N9-H22 -67°; C11-C12-C13-O14 179°; hydrogen bond N4-H···O14 1.86 Å	4.5
4	C1-C2-N4-C5 -3°; C2-N4-C5-C6 -30°; C6-C7-C8-N9 -147°; C7-C8-N9-H22 68°; C11-C12-C13-O14 -174°; hydrogen bond N4-H···O14 1.92 Å	27.3
5	C1-C2-N4-C5 3°; C2-N4-C5-C6 28°; C6-C7-C8-N9 89°; C7-C8-N9-H22 58°; C11-C12-C13-O14 174°; hydrogen bond N4-H···O14 1.92 Å	29.2

**CC(=O)Nc1cc(F)ccc1C(N)=O**

conformer	shape	energy above the lowest (kJ/mol)
1	C1-C2-N4-C5 178°; C2-N4-C5-C6 7°; C10-C11-C12-N13 -20°; C11-C12-N13-H22 -173°; hydrogen bond N4-H···O14 1.81 Å	0.0
2	C1-C2-N4-C5 174°; C2-N4-C5-C6 0°; C10-C11-C12-N13 144°; C11-C12-N13-H22 -32°	23.3
3	C1-C2-N4-C5 -2°; C2-N4-C5-C6 -36°; C10-C11-C12-N13 29°; C11-C12-N13-H22 174°; hydrogen bond N4-H···O14 1.92 Å	25.2
4	C1-C2-N4-C5 173°; C2-N4-C5-C6 134°; C10-C11-C12-N13 -49°; C11-C12-N13-H22 -31°	27.4

**CC(=O)Nc1ccc(Br)c(CN)c1**

conformer	shape	energy above the lowest (kJ/mol)
1	C1-C2-N4-C5 175°; C2-N4-C5-C6 -174°; C8-C10-C11-N12 76°; C10-C11-N12-H22 -62°	0.0
2	C1-C2-N4-C5 176°; C2-N4-C5-C6 3°; C8-C10-C11-N12 -74°; C10-C11-N12-H22 63°	0.2
3	C1-C2-N4-C5 178°; C2-N4-C5-C6 -178°; C8-C10-C11-N12 180°; C10-C11-N12-H22 60°	1.8
4	C1-C2-N4-C5 178°; C2-N4-C5-C6 7°; C8-C10-C11-N12 83°; C10-C11-N12-H22 -178°	4.1
5	C1-C2-N4-C5 174°; C2-N4-C5-C6 -163°; C8-C10-C11-N12 180°; C10-C11-N12-H22 174°	4.4

**CC(=O)Nc1ccc(Br)cc1OC(C)=O**

conformer	shape	energy above the lowest (kJ/mol)
1	C1-C2-N4-C5 -180°; C2-N4-C5-C6 1°; C10-C11-O12-C13 -60°; C11-O12-C13-C14 179°	0.0
2	C1-C2-N4-C5 -176°; C2-N4-C5-C6 3°; C10-C11-O12-C13 -63°; C11-O12-C13-C14 177°	0.2
3	C1-C2-N4-C5 16°; C2-N4-C5-C6 -76°; C10-C11-O12-C13 107°; C11-O12-C13-C14 172°	6.0
4	C1-C2-N4-C5 -179°; C2-N4-C5-C6 -10°; C10-C11-O12-C13 89°; C11-O12-C13-C14 -6°	9.8